Electron affinities of radicals (calculated, isolated molecules, 298.15 K, from a machine-learned potential, ±0.5 kcal/mol)

radical: anion; electron affinity (kcal/mol)
CC1(N[NH])OC1NN: CC1(N[NH-])OC1NN; 16.1
CC1([S])CCCCCN1: CC1([S-])CCCCCN1; 50.3
CC1([S])CCCCS1: CC1([S-])CCCCS1; 52.8